# Computed bonds broken and formed (gas phase, 298.15 K, bond dissociation enthalpies in kJ/mol, machine-learned potential, ±1.9 kJ/mol)

NCCC(O)CO + hydrogen chloride, Cl -> NCCC(O)Cl + methanol, CO: ΔH 30.4 kJ/mol
  broken: C-C in NCCC(O)CO 352.1, Cl-H in hydrogen chloride, Cl 431.1
  formed: C-Cl in NCCC(O)Cl 351.2, C-H in methanol, CO 401.6